Geometry, calculated (gas phase, Å, at the energy minimum):

45
C14H29NSi
N -1.583 0.762 0.502
H -0.046 -3.007 1.719
H 2.512 -0.398 -3.613
H -1.568 -3.455 2.473
H 1.015 -1.248 1.239
C -1.640 -1.546 1.480
H 0.149 -0.268 3.238
C -2.093 -2.135 0.146
C -0.843 -0.252 1.249
C -0.900 -2.617 2.276
H -0.797 0.278 -3.893
H -3.623 0.325 1.054
C -2.878 1.130 1.056
H 1.691 -1.274 -0.974
C 0.615 -0.388 0.691
H -0.386 -1.230 -3.083
H -2.771 -1.472 -0.392
H -1.534 -0.119 -2.350
H -0.703 1.269 2.942
H -0.352 2.542 -1.000
C 2.263 0.628 -3.338
H -2.611 -3.082 0.299
C 0.452 2.465 -1.731
C -0.154 0.451 2.479
H -2.751 1.462 2.085
H 1.995 1.161 -4.252
H -3.281 1.965 0.485
H -2.529 -1.274 2.057
H 3.615 -0.300 -0.093
H 0.146 2.979 -2.645
C 1.446 -0.276 -0.592
C -0.605 -0.173 -2.917
H 3.036 1.637 1.807
H 1.323 2.991 -1.336
H -1.229 -2.326 -0.495
C 1.000 0.815 1.515
H -0.540 -2.250 3.236
H 3.027 1.289 -0.517
C 2.766 0.374 0.018
C 2.510 0.726 1.523
Si 0.855 0.679 -2.103
H -1.707 0.441 -0.448
H 2.850 -0.083 2.171
H 0.694 1.710 0.971
H 3.166 1.093 -2.938
SMILES: CN[C@]1(C(C)C)C[C@H]2CC[C@H]([Si](C)(C)C)[C@@H]21